Conformers, computed (isolated molecules, atoms numbered as in the SMILES, hydrogens last, ±0.4 kJ/mol):

CN(C)c1cccc(S(=O)(=O)NCCO)c1:

| conformer | shape | relative energy (kJ/mol) |
| --- | --- | --- |
| 1 | C1-N2-C4-C5 166°; C7-C8-S9-O10 159°; C8-S9-N12-C13 -54°; S9-N12-C13-C14 -79°; N12-C13-C14-O15 81°; hydrogen bond O15-H···O10 1.89 Å | 0.0 |
| 2 | C1-N2-C4-C5 -18°; C7-C8-S9-O10 28°; C8-S9-N12-C13 56°; S9-N12-C13-C14 80°; N12-C13-C14-O15 -82°; hydrogen bond O15-H···O10 1.90 Å | 2.5 |
| 3 | C1-N2-C4-C5 16°; C7-C8-S9-O10 20°; C8-S9-N12-C13 62°; S9-N12-C13-C14 175°; N12-C13-C14-O15 61° | 4.8 |
| 4 | C1-N2-C4-C5 -165°; C7-C8-S9-O10 -168°; C8-S9-N12-C13 62°; S9-N12-C13-C14 173°; N12-C13-C14-O15 61° | 4.9 |
| 5 | C1-N2-C4-C5 18°; C7-C8-S9-O10 16°; C8-S9-N12-C13 74°; S9-N12-C13-C14 82°; N12-C13-C14-O15 -82°; hydrogen bond O15-H···O10 1.90 Å | 8.2 |

C#C[C@@H]1CSC[C@]2(O)[C@@H](N)CS[C@@H]3CCCCC[C@@]32C1:

| conformer | shape | relative energy (kJ/mol) |
| --- | --- | --- |
| 1 | C6-C7-O8-H27 -73°; C7-C9-N10-H29 -85°; C6 on C7 equatorial; O8 on C7 axial; N10 on C9 equatorial; C14 on C13 equatorial; C18 on C19 axial; C20 on C19 equatorial; hydrogen bond O8-H···N10 2.10 Å | 0.0 |
| 2 | C6-C7-O8-H27 -72°; C7-C9-N10-H29 159°; C6 on C7 equatorial; O8 on C7 axial; N10 on C9 equatorial; C14 on C13 equatorial; C18 on C19 axial; C20 on C19 equatorial; hydrogen bond O8-H···N10 2.11 Å | 2.4 |
| 3 | C6-C7-O8-H27 175°; C7-C9-N10-H29 -71° | 9.4 |
| 4 | C6-C7-O8-H27 174°; C7-C9-N10-H29 62° | 11.4 |

OCc1cc(-c2ccccc2)on1:

| conformer | shape | relative energy (kJ/mol) |
| --- | --- | --- |
| 1 | H14-O1-C2-C3 63°; O1-C2-C3-C4 59°; C4-C5-C6-C7 -171° | 0.0 |
| 2 | H14-O1-C2-C3 -176°; O1-C2-C3-C4 37°; C4-C5-C6-C7 0° | 4.6 |
| 3 | H14-O1-C2-C3 -180°; O1-C2-C3-C4 0°; C4-C5-C6-C7 -180° | 5.9 |

CC(C)(C)COC(=O)OCC1CC1:

| conformer | shape | relative energy (kJ/mol) |
| --- | --- | --- |
| 1 | C1-C2-C5-O6 -60°; C2-C5-O6-C7 -178°; C5-O6-C7-O8 1°; O6-C7-O9-C10 -177°; C7-O9-C10-C11 93° | 0.0 |
| 2 | C1-C2-C5-O6 61°; C2-C5-O6-C7 103°; C5-O6-C7-O8 5°; O6-C7-O9-C10 176°; C7-O9-C10-C11 -92° | 0.1 |
| 3 | C1-C2-C5-O6 -62°; C2-C5-O6-C7 177°; C5-O6-C7-O8 -1°; O6-C7-O9-C10 179°; C7-O9-C10-C11 -79° | 0.4 |
| 4 | C1-C2-C5-O6 179°; C2-C5-O6-C7 103°; C5-O6-C7-O8 4°; O6-C7-O9-C10 178°; C7-O9-C10-C11 -77° | 0.8 |
| 5 | C1-C2-C5-O6 180°; C2-C5-O6-C7 -180°; C5-O6-C7-O8 0°; O6-C7-O9-C10 -179°; C7-O9-C10-C11 179° | 1.5 |

C=C(C(=O)OC)[C@@]1(CC)[C@H](OC(F)(F)F)[C@@H]1[C@@](C)(C=O)OC:

| conformer | shape | relative energy (kJ/mol) |
| --- | --- | --- |
| 1 | C1-C2-C3-O4 -178°; C2-C3-O5-C6 -180°; C1-C2-C7-C8 -86°; C2-C7-C8-C9 -65°; C7-C10-O11-C12 101° | 0.0 |
| 2 | C1-C2-C3-O4 168°; C2-C3-O5-C6 178°; C1-C2-C7-C8 108°; C2-C7-C8-C9 -68°; C7-C10-O11-C12 96° | 2.9 |
| 3 | C1-C2-C3-O4 168°; C2-C3-O5-C6 178°; C1-C2-C7-C8 108°; C2-C7-C8-C9 -67°; C7-C10-O11-C12 96° | 4.8 |
| 4 | C1-C2-C3-O4 -171°; C2-C3-O5-C6 -180°; C1-C2-C7-C8 -88°; C2-C7-C8-C9 -64°; C7-C10-O11-C12 101° | 6.6 |
| 5 | C1-C2-C3-O4 170°; C2-C3-O5-C6 179°; C1-C2-C7-C8 107°; C2-C7-C8-C9 -65°; C7-C10-O11-C12 99° | 7.3 |

CCO[C@@]1([C@H]([C@@H](C(F)(F)F)[Si](C)(C)C)P(C)C)CCO1:

| conformer | shape | relative energy (kJ/mol) |
| --- | --- | --- |
| 1 | C1-C2-O3-C4 -162°; C2-O3-C4-C5 179°; O3-C4-C5-C6 63°; C4-C5-C6-C7 127°; C5-C6-C7-F8 -60° | 0.0 |
| 2 | C1-C2-O3-C4 173°; C2-O3-C4-C5 72°; O3-C4-C5-C6 -161°; C4-C5-C6-C7 -65°; C5-C6-C7-F8 75° | 4.4 |
| 3 | C1-C2-O3-C4 -163°; C2-O3-C4-C5 -178°; O3-C4-C5-C6 51°; C4-C5-C6-C7 48°; C5-C6-C7-F8 -176° | 10.4 |
| 4 | C1-C2-O3-C4 108°; C2-O3-C4-C5 77°; O3-C4-C5-C6 -165°; C4-C5-C6-C7 124°; C5-C6-C7-F8 -60° | 19.1 |
| 5 | C1-C2-O3-C4 -99°; C2-O3-C4-C5 174°; O3-C4-C5-C6 -45°; C4-C5-C6-C7 -48°; C5-C6-C7-F8 -170° | 19.2 |